# Enthalpies of isomers, calculated (gas phase, 298.15 K)

## C11H10N2 (±2 kJ/mol)

isomer: ΔH relative to the lowest isomer listed (kJ/mol)
c1ncc2ccc3c(c2n1)CCC3: 0
c1cnc2c3c(ccc2c1)CCN3: 11
c1cc2ncc3c(c2cn1)CCC3: 15
c1ccc(Nc2ccccn2)cc1: 28
c1ccc(Cc2cccnc2)nc1: 49
c1ccc(Nc2cccnc2)cc1: 55
c1cc2cc3c(cc2nn1)CCC3: 97
c1ccc(Cc2ccnnc2)cc1: 138

## C10H8ClNO3 (±3 kJ/mol)

O=C1NC(=O)[C@@H](c2ccc(Cl)cc2)[C@@H]1O: 0
N#Cc1ccc(COC(=O)OCCl)cc1: 88
N#CCOC(=O)OCc1ccc(Cl)cc1: 108
O=C/C=N/OC(=O)Cc1ccc(Cl)cc1: 263

## C9H18N2 (±0.9 kJ/mol)

C/N=C(\CC1CCC1)N(C)C: 0
C/N=C(/CC1CCC1)N(C)C: 16

## C12H11BN4O3 (±4 kJ/mol)

OB(O)c1ncc(CNc2cccc3cncnc23)o1: 0
OB(O)c1ncc2cccc(CCc3ncon3)c2n1: 47

## C12H12O4 (±1.1 kJ/mol)

O=C(O)C[C@@H]1C(=O)OC[C@@H]1c1ccccc1: 0
O=C(O)C[C@@H]1C(=O)OC[C@H]1c1ccccc1: 4

## C6H6N2O2 (±0.8 kJ/mol)

N#C/C=N/C(=O)C[C@@H]1CO1: 0
N#C/C=N\C(=O)C[C@@H]1CO1: 5

## C13H15N5O2S (±1.3 kJ/mol)

O=C(c1cccnn1)[C@@H]1CCCC[C@@H](Sc2nnon2)C1: 0
O=C(c1cccnn1)[C@@H]1CCCC[C@H](Sc2nnon2)C1: 1

## C8H11NO2 (±0.9 kJ/mol)

C=C[C@@H](OC)O/C=C\CC#N: 0
C=C[C@@H](OC)O/C=C/CC#N: 3